Bonds broken and formed, calculated (gas phase, 298.15 K, bond dissociation enthalpies in kJ/mol, ±3 kJ/mol)

c1ccc(-c2nc(C3CC3)cs2)cc1 + ClCl (chlorine) -> ClC1CC1c1csc(-c2ccccc2)n1 + Cl (hydrogen chloride); broken C-H in c1ccc(-c2nc(C3CC3)cs2)cc1 455.2, Cl-Cl in ClCl (chlorine) 242.0; formed C-Cl in ClC1CC1c1csc(-c2ccccc2)n1 384.7, H-Cl in Cl (hydrogen chloride) 431.1; ΔH 697.2 - 815.8 = -118.6 kJ/mol